Computed bond dissociation enthalpy by substituent (gas phase, 298.15 K, from a machine-learned potential, ±1.8 kJ/mol):

substituent: molecule; product; bond dissociation enthalpy (kJ/mol)
4-methylphenyl: Cc1ccc(CCO)cc1; [CH2]c1ccc(C)cc1 + [CH2]O; 316
dimethylamino: CN(C)CCO; [CH2]N(C)C + [CH2]O; 336
formyl: O=CCCO; [CH2]C=O + [CH2]O; 342
cyclopropyl: OCCC1CC1; [CH2]O + [CH2]C1CC1; 352
cyclobutyl: OCCC1CCC1; [CH2]O + [CH2]C1CCC1; 358
H: CCO; [CH3] + [CH2]O; 364
methoxymethyl: COCCCO; [CH2]COC + [CH2]O; 373
aminomethyl: NCCCO; [CH2]CN + [CH2]O; 374

phenoxy: CS(=O)(=O)CC#COc1ccccc1; [CH2]S(C)(=O)=O + [C]#COc1ccccc1; 502
H: C#CCS(C)(=O)=O; [C]#C + [CH2]S(C)(=O)=O; 525
ethyl: CCC#CCS(C)(=O)=O; [C]#CCC + [CH2]S(C)(=O)=O; 527
tert-butyl: CC(C)(C)C#CCS(C)(=O)=O; [C]#CC(C)(C)C + [CH2]S(C)(=O)=O; 527
propargyl: C#CCC#CCS(C)(=O)=O; [C]#CCC#C + [CH2]S(C)(=O)=O; 530
difluoromethyl: CS(=O)(=O)CC#CC(F)F; [CH2]S(C)(=O)=O + [C]#CC(F)F; 530
chloromethyl: CS(=O)(=O)CC#CCCl; [CH2]S(C)(=O)=O + [C]#CCCl; 531
2-oxopropyl: CC(=O)CC#CCS(C)(=O)=O; [C]#CCC(C)=O + [CH2]S(C)(=O)=O; 533

carboxy: O=C(O)c1ccc[nH]1; O=C(O)c1cc[c][nH]1 + [H]; 497
isopropyl: CC(C)c1ccc[nH]1; CC(C)c1cc[c][nH]1 + [H]; 499
mercapto: Sc1ccc[nH]1; Sc1cc[c][nH]1 + [H]; 500
acetyl: CC(=O)c1ccc[nH]1; CC(=O)c1cc[c][nH]1 + [H]; 500
hydroxymethyl: OCc1ccc[nH]1; OCc1cc[c][nH]1 + [H]; 500
methyl: Cc1ccc[nH]1; Cc1cc[c][nH]1 + [H]; 501
carbamoyl: NC(=O)c1ccc[nH]1; NC(=O)c1cc[c][nH]1 + [H]; 502
acetoxy: CC(=O)Oc1ccc[nH]1; CC(=O)Oc1cc[c][nH]1 + [H]; 503